Conformers (computed, isolated molecules, atoms numbered as in the SMILES, hydrogens last, machine-learned potential, ±0.004 eV)

C=CC=C=O

conformer: shape; energy above the lowest (eV)
1: C1-C2-C3-C4 -180°; 0.000
2: C1-C2-C3-C4 -1°; 0.064

CC(=O)N[C@H](N)Cc1ccncc1

conformer: shape | energy above the lowest (eV)
1: C1-C2-N4-C5 173°; C2-N4-C5-N6 62°; N4-C5-N6-H19 58°; N4-C5-C7-C8 -51°; C5-C7-C8-C9 99° | 0.000
2: C1-C2-N4-C5 -176°; C2-N4-C5-N6 -162°; N4-C5-N6-H19 -168°; N4-C5-C7-C8 -175°; C5-C7-C8-C9 -102° | 0.001
3: C1-C2-N4-C5 -174°; C2-N4-C5-N6 -163°; N4-C5-N6-H19 57°; N4-C5-C7-C8 62°; C5-C7-C8-C9 -89° | 0.025
4: C1-C2-N4-C5 -179°; C2-N4-C5-N6 -159°; N4-C5-N6-H19 -64°; N4-C5-C7-C8 63°; C5-C7-C8-C9 89° | 0.026
5: C1-C2-N4-C5 -171°; C2-N4-C5-N6 -169°; N4-C5-N6-H19 65°; N4-C5-C7-C8 45°; C5-C7-C8-C9 -100° | 0.054

OB(O)[C@H]1CC[C@H](Br)C1

1: H10-O1-B2-O3 -1°; O1-B2-O3-H11 -180°; O1-B2-C4-C5 -79° | 0.000
2: H10-O1-B2-O3 -1°; O1-B2-O3-H11 -179°; O1-B2-C4-C5 -78° | 0.001
3: H10-O1-B2-O3 -1°; O1-B2-O3-H11 -179°; O1-B2-C4-C5 -82° | 0.059

CO/C(=N/c1oc([C@H](C)C(F)F)nc1[N+](=O)[O-])c1cn[nH]n1

1: C1-O2-C3-N4 5°; C3-N4-C5-O6 -121°; O6-C7-C8-C9 -119°; C7-C8-C10-F11 -60°; N13-C14-N15-O16 175° | 0.000
2: C1-O2-C3-N4 -5°; C3-N4-C5-O6 127°; O6-C7-C8-C9 179°; C7-C8-C10-F11 -175°; N13-C14-N15-O16 -1° | 0.021
3: C1-O2-C3-N4 5°; C3-N4-C5-O6 -124°; O6-C7-C8-C9 35°; C7-C8-C10-F11 67°; N13-C14-N15-O16 -1° | 0.029
4: C1-O2-C3-N4 3°; C3-N4-C5-O6 -95°; O6-C7-C8-C9 -163°; C7-C8-C10-F11 57°; N13-C14-N15-O16 -9° | 0.062
5: C1-O2-C3-N4 -3°; C3-N4-C5-O6 90°; O6-C7-C8-C9 53°; C7-C8-C10-F11 -53°; N13-C14-N15-O16 -170° | 0.076